# Electron affinities of radicals, computed (gas phase, 298.15 K, ±2 kJ/mol)

radical	anion	electron affinity (kJ/mol)
O=C[C]1CNC(F)C1	O=C[C-]1CNC(F)C1	171
C=C[CH]C(=O)NCSC	C=C[CH-]C(=O)NCSC	161
C=CCC(=O)[N]CSC	C=CCC(=O)[N-]CSC	296
CC#CC#C[CH]C(=O)O	CC#CC#C[CH-]C(=O)O	217
CC#CC#CCC([O])=O	CC#CC#CCC(=O)[O-]	357
[CH2]S(=O)C1C=COC1	[CH2-]S(=O)C1C=COC1	181
CS(=O)[C]1C=COC1	CS(=O)[C-]1C=COC1	120
C=CC[CH]S(=O)(=O)C=C	C=CC[CH-]S(=O)(=O)C=C	216